Computed conformers (isolated molecules, atoms numbered as in the SMILES, hydrogens last, ±0.004 eV)

**OC1CCN(c2ccccc2)CC1**

{"conformer": "1", "shape": "H14-O1-C2-C3 -57°; C4-N5-C6-C7 -170°", "delta_e_ev": 0.000}
{"conformer": "2", "shape": "H14-O1-C2-C3 62°; C4-N5-C6-C7 -59°", "delta_e_ev": 0.001}
{"conformer": "3", "shape": "H14-O1-C2-C3 57°; C4-N5-C6-C7 122°", "delta_e_ev": 0.007}
{"conformer": "4", "shape": "H14-O1-C2-C3 -60°; C4-N5-C6-C7 123°", "delta_e_ev": 0.037}
{"conformer": "5", "shape": "H14-O1-C2-C3 -57°; C4-N5-C6-C7 -141°", "delta_e_ev": 0.041}

**OC1CCNCC1**

{"conformer": "1", "shape": "H8-O1-C2-C3 -63°; O1 on C2 equatorial", "delta_e_ev": 0.000}
{"conformer": "2", "shape": "H8-O1-C2-C3 54°; O1 on C2 equatorial", "delta_e_ev": 0.005}
{"conformer": "3", "shape": "H8-O1-C2-C3 -62°; O1 on C2 equatorial", "delta_e_ev": 0.032}
{"conformer": "4", "shape": "H8-O1-C2-C3 62°; O1 on C2 axial", "delta_e_ev": 0.087}
{"conformer": "5", "shape": "H8-O1-C2-C3 -68°; hydrogen bond O1-H···N5 2.11 Å", "delta_e_ev": 0.154}

18
OC1CCNCC1 conformer 1, 0.000 eV
O -1.2139 -1.4474 1.7253
C -0.4576 -0.9306 0.6398
C -1.3105 -0.0944 -0.3012
C -0.4629 0.4591 -1.4372
N 0.6290 1.2487 -0.8818
C 1.5183 0.4225 -0.0748
C 0.7473 -0.1334 1.1136
H -1.5423 -0.7016 2.2330
H -0.1059 -1.8152 0.1031
H -1.7410 0.7413 0.2574
H -2.1283 -0.7015 -0.6899
H -0.0945 -0.3806 -2.0475
H -1.0648 1.0968 -2.0833
H 1.1505 1.6872 -1.6282
H 1.9357 -0.4177 -0.6522
H 2.3522 1.0341 0.2669
H 1.3877 -0.7676 1.7267
H 0.4009 0.7005 1.7303

18
OC1CCNCC1 conformer 2, 0.005 eV
O -1.5688 1.5045 1.2685
C -0.9414 0.4400 0.5667
C -0.5571 0.8328 -0.8508
C 0.2279 -0.2908 -1.5118
N 1.4110 -0.5791 -0.7119
C 1.0500 -1.0522 0.6192
C 0.2900 0.0414 1.3539
H -2.3129 1.8113 0.7468
H -1.6200 -0.4225 0.5196
H 0.0597 1.7317 -0.8087
H -1.4533 1.0573 -1.4346
H -0.4250 -1.1721 -1.6159
H 0.5435 0.0058 -2.5112
H 1.9822 -1.2687 -1.1798
H 0.4259 -1.9591 0.5784
H 1.9618 -1.3033 1.1591
H -0.0032 -0.2950 2.3485
H 0.9296 0.9181 1.4640

18
OC1CCNCC1 conformer 3, 0.032 eV
O 0.6427 -0.4089 -2.4023
C -0.0426 -0.2184 -1.1723
C 0.3158 -1.2792 -0.1450
C -0.4412 -1.0362 1.1615
N -0.2535 0.3014 1.7102
C -0.5641 1.3307 0.7254
C 0.1884 1.1684 -0.5960
H 1.5833 -0.3253 -2.2303
H -1.0999 -0.3203 -1.4294
H 1.3936 -1.2326 0.0482
H 0.0958 -2.2697 -0.5458
H -1.5122 -1.1693 0.9863
H -0.1498 -1.7664 1.9154
H 0.7075 0.4072 2.0128
H -0.3620 2.3065 1.1651
H -1.6396 1.2842 0.5339
H 1.2618 1.3032 -0.4201
H -0.1241 1.9246 -1.3176

18
OC1CCNCC1 conformer 4, 0.087 eV
O -0.7670 -1.2536 1.5429
C 0.1995 -0.2465 1.2530
C -0.4649 1.0536 0.8110
C -1.0553 0.9221 -0.5912
N -0.0982 0.4610 -1.5927
C 0.5454 -0.7839 -1.1832
C 1.1953 -0.7163 0.1972
H -1.2558 -1.4471 0.7407
H 0.7146 -0.0917 2.2001
H -1.2370 1.3264 1.5316
H 0.2855 1.8490 0.8079
H -1.8870 0.2107 -0.5817
H -1.4730 1.8723 -0.9212
H 0.6116 1.1721 -1.7238
H -0.2181 -1.5681 -1.2006
H 1.2805 -1.0599 -1.9382
H 1.5938 -1.6898 0.4857
H 2.0299 -0.0106 0.1625

**OCC1CCN(CO)CC1**

{"conformer": "1", "shape": "H11-O1-C2-C3 180°; O1-C2-C3-C4 -61°; C5-N6-C7-O8 67°; N6-C7-O8-H21 -74°; C2 on C3 equatorial; C7 on N6 equatorial", "delta_e_ev": 0.000}
{"conformer": "2", "shape": "H11-O1-C2-C3 65°; O1-C2-C3-C4 -177°; C5-N6-C7-O8 67°; N6-C7-O8-H21 -75°; C2 on C3 equatorial; C7 on N6 equatorial", "delta_e_ev": 0.013}
{"conformer": "3", "shape": "H11-O1-C2-C3 -67°; O1-C2-C3-C4 -60°; C5-N6-C7-O8 -67°; N6-C7-O8-H21 75°; C2 on C3 equatorial; C7 on N6 equatorial", "delta_e_ev": 0.026}
{"conformer": "4", "shape": "H11-O1-C2-C3 179°; O1-C2-C3-C4 -62°; C5-N6-C7-O8 64°; N6-C7-O8-H21 180°; C2 on C3 equatorial; C7 on N6 equatorial", "delta_e_ev": 0.045}
{"conformer": "5", "shape": "H11-O1-C2-C3 -64°; O1-C2-C3-C4 -60°; C5-N6-C7-O8 64°; N6-C7-O8-H21 -178°; C2 on C3 equatorial; C7 on N6 equatorial", "delta_e_ev": 0.047}